Isomers of C7H10O2S (calculated, gas phase, 298.15 K, ±0.02 eV):

isomer: relative enthalpy (eV)
OCC[C@H](O)c1cccs1: 0.000
CO[C@](C)(O)c1cccs1: 0.002
CO[C@H](O)Cc1cccs1: 0.071
CS[C@H](O)Cc1ccco1: 0.332